Computed positions (Å), displacements from the relaxed shape (Å), forces (kJ/mol/Å, ±0.9) and work on the way back, half of force times distance (kJ/mol), distorted molecules. Atoms in the order of the SMILES, hydrogens last

C#CC[C@@H]1C[C@@H]1c1ccc(C#N)cc1

C1: at (2.232, -2.435, -1.527); moved by (0.000, 0.000, 0.000); force (-0.7, 0.1, -0.3); work (0.0)
C2: at (1.055, -2.190, -1.440); moved by (0.000, 0.000, 0.000); force (3.7, -1.1, -0.4); work (0.0)
C3: at (-0.376, -1.916, -1.305); moved by (0.000, 0.000, 0.000); force (-2.6, 3.7, 0.6); work (0.0)
C4: at (-0.871, -2.153, 0.103); moved by (0.000, 0.000, 0.000); force (0.0, 0.6, -2.4); work (0.0)
C5: at (-2.148, -1.505, 0.550); moved by (0.000, 0.000, 0.000); force (-3.4, -0.1, -2.3); work (0.0)
C6: at (-0.838, -1.037, 1.119); moved by (0.000, 0.000, 0.000); force (9.6, -2.8, 5.5); work (0.0)
C7: at (-0.280, 0.299, 0.772); moved by (0.000, 0.000, 0.000); force (24.3, 36.2, -9.6); work (0.0)
C8: at (-1.104, 1.397, 0.532); moved by (0.000, 0.000, 0.000); force (-8.3, -3.5, 1.8); work (0.0)
C9: at (-0.569, 2.640, 0.227); moved by (0.000, 0.000, 0.000); force (36.2, -25.6, 5.3); work (0.0)
C10: at (0.815, 2.797, 0.159); moved by (0.000, 0.000, 0.000); force (218.2, -79.9, 13.7); work (0.0)
C11: at (1.376, 4.078, -0.160); moved by (0.000, 0.000, 0.000); force (-20.3, 18.7, -3.4); work (0.0)
N12: at (1.830, 5.113, -0.416); moved by (0.000, 0.000, 0.000); force (4.5, 1.5, -0.7); work (0.0)
C13: at (1.784, 1.723, 0.394); moved by (0.129, 0.015, -0.006); force (-1094.9, -142.2, 61.1); work (71.9)
C14: at (1.106, 0.472, 0.705); moved by (0.000, 0.000, 0.000); force (200.3, 136.7, -36.9); work (0.0)
H15: at (3.268, -2.648, -1.617); moved by (0.000, 0.000, 0.000); force (-1.3, 0.3, 0.1); work (0.0)
H16: at (-0.574, -0.883, -1.599); moved by (0.000, 0.000, 0.000); force (0.7, -2.4, 1.0); work (0.0)
H17: at (-0.926, -2.553, -2.000); moved by (0.000, 0.000, 0.000); force (-0.4, -0.7, -0.3); work (0.0)
H18: at (-0.665, -3.142, 0.487); moved by (0.000, 0.000, 0.000); force (0.6, -0.8, 1.0); work (0.0)
H19: at (-2.818, -2.060, 1.187); moved by (0.000, 0.000, 0.000); force (0.9, 0.6, 0.1); work (0.0)
H20: at (-2.636, -0.856, -0.165); moved by (0.000, 0.000, 0.000); force (0.2, -0.1, -0.1); work (0.0)
H21: at (-0.623, -1.355, 2.132); moved by (0.000, 0.000, 0.000); force (-0.9, 0.7, -2.1); work (0.0)
H22: at (-2.178, 1.280, 0.592); moved by (0.000, 0.000, 0.000); force (2.2, 0.2, -0.3); work (0.0)
H23: at (-1.213, 3.488, 0.044); moved by (0.000, 0.000, 0.000); force (6.2, 1.8, -0.7); work (0.0)
H24: at (2.726, 1.835, 0.342); moved by (0.000, 0.000, 0.000); force (638.1, 76.8, -35.7); work (0.0)
H25: at (1.755, -0.376, 0.875); moved by (0.000, 0.000, 0.000); force (-12.9, -18.7, 5.0); work (0.0)

Sum of the work: 71.9 kJ/mol. Energy above the relaxed shape: 67.5 kJ/mol

CO/N=C\C=C/S

C1: at (-0.603, 2.808, -1.170); moved by (0.106, 0.029, -0.163); force (-344.8, -283.4, 1617.5); work (154.2)
O2: at (-0.681, 1.487, -0.461); moved by (-0.026, 0.031, 0.032); force (131.1, 31.1, -154.0); work (3.7)
N3: at (0.628, 1.019, -0.357); moved by (-0.046, -0.031, 0.132); force (153.6, 260.4, -147.4); work (17.3)
C4: at (0.860, -0.181, -0.065); moved by (0.055, -0.033, -0.025); force (-897.3, 114.9, 69.4); work (27.4)
C5: at (-0.228, -1.064, 0.407); moved by (0.024, -0.041, -0.016); force (183.2, 63.4, -125.5); work (-1.9)
C6: at (0.204, -2.283, 0.785); moved by (0.236, -0.019, -0.105); force (-1260.4, 254.4, 93.2); work (156.0)
S7: at (1.432, -3.138, 0.932); moved by (-0.120, -0.134, -0.075); force (928.0, -334.8, -16.9); work (32.6)
H8: at (-0.085, 3.542, -0.558); moved by (0.043, 0.086, -0.176); force (66.9, -42.8, 30.6); work (3.1)
H9: at (-0.451, 3.018, -1.993); moved by (-0.118, 0.210, 0.035); force (308.6, 131.7, -1424.6); work (29.3)
H10: at (-1.592, 3.040, -0.922); moved by (0.166, -0.020, 0.064); force (-174.2, 84.6, -28.0); work (16.2)
H11: at (1.776, -0.405, 0.028); moved by (-0.057, 0.083, 0.052); force (648.1, -176.5, 51.6); work (24.5)
H12: at (-1.309, -0.760, 0.346); moved by (-0.045, -0.108, -0.043); force (155.1, -45.1, 21.5); work (1.5)
H13: at (-0.820, -2.771, 1.110); moved by (0.040, 0.101, -0.111); force (205.8, 7.1, -35.5); work (-6.4)
H14: at (1.110, -4.272, 1.479); moved by (-0.015, -0.112, -0.040); force (-103.8, -65.0, 48.0); work (-3.5)

Sum of the work: 454.1 kJ/mol. Energy above the relaxed shape: 435.1 kJ/mol

CC/C=C\[C@@H](O)C(=O)OC

C1: at (-2.019, -1.781, 0.539); moved by (-0.230, 0.078, 0.019); force (630.1, -1143.5, 116.0); work (116.0)
C2: at (-2.122, -0.459, 0.567); moved by (-0.058, -0.101, 0.138); force (472.8, 775.3, -344.2); work (76.6)
C3: at (-1.250, 0.261, 1.561); moved by (-0.025, -0.149, 0.158); force (1110.1, 85.7, -3233.6); work (275.7)
C4: at (-0.296, 1.202, 1.209); moved by (-0.057, -0.061, 0.085); force (42.1, -4.1, -191.6); work (9.2)
C5: at (0.178, 1.762, -0.325); moved by (-0.048, 0.083, -0.078); force (996.9, 84.4, 1095.0); work (63.1)
O6: at (0.718, 3.099, -0.298); moved by (0.143, 0.057, -0.033); force (-559.5, -109.7, 104.2); work (44.9)
C7: at (1.335, 0.816, -0.644); moved by (-0.099, -0.040, 0.011); force (210.3, 179.9, -83.9); work (14.5)
O8: at (2.480, 1.372, -0.743); moved by (-0.071, 0.060, -0.033); force (-359.0, -344.2, 30.5); work (-1.9)
O9: at (0.992, -0.579, -0.939); moved by (-0.127, -0.172, -0.007); force (26.5, 534.1, 148.4); work (48.1)
C10: at (2.189, -1.120, -1.199); moved by (-0.046, 0.116, 0.090); force (363.0, -509.6, -501.8); work (60.5)
H11: at (-0.785, -2.066, 0.286); moved by (-0.032, 0.003, 0.024); force (-282.2, 70.9, 62.3); work (-5.4)
H12: at (-1.964, -2.316, 1.680); moved by (0.004, -0.091, 0.149); force (-88.0, 126.7, -291.5); work (27.7)
H13: at (-2.422, -2.506, -0.245); moved by (0.012, -0.090, -0.086); force (-45.0, 146.0, 124.3); work (12.2)
H14: at (-3.061, -0.241, 0.659); moved by (0.057, -0.068, 0.010); force (-538.0, 211.1, 79.0); work (22.1)
H15: at (-1.756, 0.094, -0.481); moved by (0.130, 0.113, 0.110); force (-124.0, -169.9, 203.2); work (6.5)
H16: at (-1.484, 0.308, 2.266); moved by (-0.047, 0.086, -0.184); force (-991.1, 100.1, 3229.2); work (269.5)
H17: at (0.468, 1.650, 1.859); moved by (0.161, -0.089, -0.072); force (-97.6, -8.8, 41.8); work (9.0)
H18: at (-0.435, 1.553, -0.912); moved by (0.121, 0.051, 0.074); force (-980.9, -196.7, -895.3); work (97.5)
H19: at (1.586, 3.010, -0.511); moved by (0.050, -0.064, -0.169); force (394.9, -49.4, -87.3); work (-18.8)
H20: at (2.941, -1.207, -0.446); moved by (0.002, 0.082, 0.017); force (-1.3, 51.3, 111.8); work (-3.1)
H21: at (2.862, -0.666, -2.168); moved by (0.127, 0.167, -0.004); force (-221.8, -89.2, 235.2); work (22.0)
H22: at (1.974, -2.279, -1.492); moved by (0.160, -0.067, 0.007); force (41.8, 259.9, 48.6); work (5.2)

Sum of the work: 1151.0 kJ/mol. Energy above the relaxed shape: 1031.1 kJ/mol

N#Cc1ccc(-c2ccc(F)[nH]2)cc1

N1: at (-1.739, -0.528, -5.203); moved by (0.000, 0.000, 0.000); force (2.7, 0.1, 5.3); work (0.0)
C2: at (-1.369, -0.422, -4.110); moved by (0.000, 0.000, 0.000); force (-9.7, 0.3, -8.9); work (0.0)
C3: at (-0.909, -0.290, -2.760); moved by (0.000, 0.000, 0.000); force (-23.1, -1.7, -37.4); work (0.0)
C4: at (-1.806, 0.028, -1.741); moved by (0.000, 0.000, 0.000); force (0.4, 0.0, -1.2); work (0.0)
C5: at (-1.353, 0.159, -0.437); moved by (0.000, 0.000, 0.000); force (-37.4, 9.9, 25.1); work (0.0)
C6: at (-0.003, -0.024, -0.117); moved by (0.000, 0.000, 0.000); force (-195.3, 49.5, 93.0); work (0.0)
C7: at (0.492, 0.113, 1.243); moved by (0.000, 0.000, 0.000); force (18.1, -5.2, -8.5); work (0.0)
C8: at (1.763, -0.021, 1.759); moved by (0.000, 0.000, 0.000); force (1.2, 0.1, -2.4); work (0.0)
C9: at (1.717, 0.218, 3.160); moved by (0.000, 0.000, 0.000); force (-0.3, -0.8, 0.8); work (0.0)
C10: at (0.409, 0.487, 3.433); moved by (0.000, 0.000, 0.000); force (1.4, 1.4, 4.0); work (0.0)
F11: at (-0.188, 0.779, 4.578); moved by (0.000, 0.000, 0.000); force (0.5, -0.8, -2.6); work (0.0)
N12: at (-0.337, 0.430, 2.305); moved by (0.000, 0.000, 0.000); force (-3.4, -1.0, -8.4); work (0.0)
C13: at (0.780, -0.330, -1.177); moved by (-0.105, 0.015, -0.023); force (628.3, -83.4, 156.6); work (35.4)
C14: at (0.444, -0.476, -2.458); moved by (0.000, 0.000, 0.000); force (-152.3, -3.2, -184.4); work (0.0)
H15: at (-2.851, 0.172, -1.973); moved by (0.000, 0.000, 0.000); force (1.8, -0.3, 0.8); work (0.0)
H16: at (-2.075, 0.406, 0.328); moved by (0.000, 0.000, 0.000); force (-5.4, 0.8, -1.6); work (0.0)
H17: at (2.645, -0.265, 1.194); moved by (0.000, 0.000, 0.000); force (0.6, -0.4, -1.1); work (0.0)
H18: at (2.526, 0.195, 3.866); moved by (0.000, 0.000, 0.000); force (0.1, 0.0, 0.2); work (0.0)
H19: at (-1.325, 0.595, 2.273); moved by (0.000, 0.000, 0.000); force (-1.2, 0.3, 0.3); work (0.0)
H20: at (1.932, -0.490, -0.936); moved by (0.000, 0.000, 0.000); force (-236.1, 33.1, -47.6); work (0.0)
H21: at (1.138, -0.722, -3.248); moved by (0.000, 0.000, 0.000); force (9.2, 1.1, 17.9); work (0.0)

Sum of the work: 35.4 kJ/mol. Energy above the relaxed shape: 37.1 kJ/mol

CO/C=C/C=C\CCl

C1: at (0.971, -0.318, -2.733); moved by (-0.029, -0.010, -0.015); force (98.1, 40.9, 117.0); work (2.5)
O2: at (1.663, -1.216, -1.836); moved by (-0.013, -0.017, 0.011); force (-5.9, 18.3, -77.5); work (0.5)
C3: at (1.337, -1.157, -0.542); moved by (0.028, -0.006, 0.012); force (-154.5, 145.1, 2.6); work (2.6)
C4: at (0.383, -0.334, 0.007); moved by (0.004, 0.030, -0.005); force (182.0, -202.0, 111.8); work (2.9)
C5: at (0.132, -0.442, 1.442); moved by (0.015, 0.020, 0.008); force (-57.7, 53.4, -44.5); work (0.1)
C6: at (-0.752, 0.282, 2.158); moved by (-0.003, 0.003, 0.016); force (56.9, 103.1, -343.6); work (2.7)
C7: at (-1.563, 1.404, 1.587); moved by (0.017, 0.030, 0.005); force (-8.1, -72.1, -5.2); work (1.2)
Cl8: at (-3.251, 0.846, 1.295); moved by (0.026, 0.017, 0.004); force (-26.4, -7.4, -7.4); work (0.4)
H9: at (1.416, -0.484, -3.693); moved by (-0.008, -0.017, 0.009); force (11.6, -7.8, -39.9); work (0.2)
H10: at (1.158, 0.733, -2.410); moved by (0.000, 0.007, -0.002); force (-23.8, -66.3, -23.6); work (0.2)
H11: at (-0.081, -0.534, -2.750); moved by (-0.011, -0.012, -0.015); force (-48.7, -7.0, 3.4); work (-0.3)
H12: at (1.908, -1.847, 0.036); moved by (0.030, 0.012, 0.003); force (26.0, -30.6, 34.6); work (-0.3)
H13: at (-0.186, 0.302, -0.582); moved by (0.007, -0.028, 0.004); force (-82.3, 100.8, -89.4); work (1.9)
H14: at (0.671, -1.208, 1.952); moved by (-0.008, 0.015, -0.013); force (32.7, -39.1, 28.2); work (0.6)
H15: at (-0.897, 0.109, 3.136); moved by (-0.022, 0.037, -0.061); force (-36.3, -70.9, 314.2); work (10.5)
H16: at (-1.220, 1.764, 0.631); moved by (-0.005, 0.027, 0.003); force (22.2, 5.9, -11.5); work (0.0)
H17: at (-1.680, 2.222, 2.268); moved by (-0.018, 0.013, -0.004); force (14.2, 35.6, 31.0); work (0.0)

Sum of the work: 25.7 kJ/mol. Energy above the relaxed shape: 24.3 kJ/mol

FCc1cccc(Cl)c1

F1: at (2.932, 0.342, -0.676); moved by (-0.018, -0.078, -0.101); force (-9.4, -90.0, 74.6); work (0.2)
C2: at (2.192, -0.053, 0.451); moved by (0.022, -0.068, -0.041); force (626.5, 448.0, 162.6); work (11.7)
C3: at (0.899, -0.073, 0.261); moved by (0.187, -0.092, 0.133); force (-1097.0, 114.4, -533.9); work (143.3)
C4: at (0.381, 0.412, -1.153); moved by (0.102, 0.019, -0.014); force (71.5, -188.7, 486.5); work (1.6)
C5: at (-0.927, 0.353, -1.310); moved by (0.154, -0.025, 0.128); force (-343.0, 153.6, -611.4); work (67.5)
C6: at (-1.990, -0.034, -0.477); moved by (0.023, -0.027, 0.009); force (-171.9, 37.4, -114.8); work (3.0)
C7: at (-1.682, -0.397, 0.737); moved by (-0.118, -0.022, -0.039); force (625.9, -44.8, 317.2); work (42.6)
Cl8: at (-2.624, -0.948, 2.017); moved by (0.088, -0.087, 0.038); force (-92.7, -15.3, 30.7); work (2.8)
C9: at (-0.104, -0.383, 1.139); moved by (0.111, -0.016, 0.046); force (-412.8, 214.2, -838.5); work (43.9)
H10: at (2.446, -0.927, 0.890); moved by (-0.048, 0.059, 0.115); force (210.8, -262.2, 93.5); work (7.4)
H11: at (2.283, 0.799, 1.192); moved by (-0.081, 0.102, -0.128); force (95.2, -87.0, -41.8); work (5.6)
H12: at (1.075, 0.658, -1.873); moved by (0.073, -0.034, 0.008); force (104.4, 53.6, -131.1); work (-2.4)
H13: at (-1.419, 0.679, -2.543); moved by (-0.004, 0.012, -0.119); force (172.7, -86.5, 365.3); work (22.6)
H14: at (-3.052, -0.029, -0.765); moved by (0.018, -0.005, -0.058); force (75.0, 9.5, -28.0); work (-1.5)
H15: at (0.061, -0.676, 2.005); moved by (-0.042, -0.016, -0.080); force (145.1, -256.3, 769.1); work (31.8)

Sum of the work: 380.1 kJ/mol. Energy above the relaxed shape: 406.8 kJ/mol